# Computed conformers (gas phase, atoms numbered as in the SMILES, hydrogens last, ±0.004 eV)

## CON[C@H](C(=O)O)c1ccc(OC)cc1

{"conformer": "1", "shape": "C1-O2-N3-C4 -118°; O2-N3-C4-C5 -58°; N3-C4-C5-O6 -37°; C4-C5-O7-H21 177°; N3-C4-C8-C9 -98°", "energy_above_the_lowest_ev": 0.000}
{"conformer": "2", "shape": "C1-O2-N3-C4 131°; O2-N3-C4-C5 -71°; N3-C4-C5-O6 -25°; C4-C5-O7-H21 176°; N3-C4-C8-C9 55°", "energy_above_the_lowest_ev": 0.001}
{"conformer": "3", "shape": "C1-O2-N3-C4 132°; O2-N3-C4-C5 -70°; N3-C4-C5-O6 -27°; C4-C5-O7-H21 176°; N3-C4-C8-C9 57°", "energy_above_the_lowest_ev": 0.001}
{"conformer": "4", "shape": "C1-O2-N3-C4 -123°; O2-N3-C4-C5 -157°; N3-C4-C5-O6 12°; C4-C5-O7-H21 -178°; N3-C4-C8-C9 55°", "energy_above_the_lowest_ev": 0.038}

## CON[C@H](CF)C(=O)O

{"conformer": "1", "shape": "C1-O2-N3-C4 146°; O2-N3-C4-C5 52°; N3-C4-C5-F6 59°; N3-C4-C7-O8 153°; C4-C7-O9-H17 5°", "energy_above_the_lowest_ev": 0.000}
{"conformer": "2", "shape": "C1-O2-N3-C4 132°; O2-N3-C4-C5 -171°; N3-C4-C5-F6 -65°; N3-C4-C7-O8 19°; C4-C7-O9-H17 -177°", "energy_above_the_lowest_ev": 0.032}
{"conformer": "3", "shape": "C1-O2-N3-C4 -128°; O2-N3-C4-C5 -73°; N3-C4-C5-F6 -54°; N3-C4-C7-O8 163°; C4-C7-O9-H17 4°", "energy_above_the_lowest_ev": 0.043}
{"conformer": "4", "shape": "C1-O2-N3-C4 -132°; O2-N3-C4-C5 -52°; N3-C4-C5-F6 -63°; N3-C4-C7-O8 17°; C4-C7-O9-H17 -177°", "energy_above_the_lowest_ev": 0.055}
{"conformer": "5", "shape": "C1-O2-N3-C4 124°; O2-N3-C4-C5 -174°; N3-C4-C5-F6 73°; N3-C4-C7-O8 32°; C4-C7-O9-H17 -177°", "energy_above_the_lowest_ev": 0.071}

## CON[C@H](O)C(=O)O

{"conformer": "1", "shape": "C1-O2-N3-C4 137°; O2-N3-C4-O5 65°; N3-C4-O5-H14 -98°; N3-C4-C6-O7 120°; C4-C6-O8-H15 -180°; hydrogen bond O5-H···O7 2.15 Å", "energy_above_the_lowest_ev": 0.000}
{"conformer": "2", "shape": "C1-O2-N3-C4 127°; O2-N3-C4-O5 55°; N3-C4-O5-H14 -41°; N3-C4-C6-O7 -38°; C4-C6-O8-H15 -5°; hydrogen bond O5-H···O2 2.19 Å; hydrogen bond O8-H···O5 1.96 Å", "energy_above_the_lowest_ev": 0.054}

## COc1ccc([C@H](NC2CC2)C(=O)O)cc1

{"conformer": "1", "shape": "C1-O2-C3-C4 0°; C5-C6-C7-N8 -114°; C6-C7-N8-C9 52°; C7-N8-C9-C10 85°; C6-C7-C12-O13 93°", "energy_above_the_lowest_ev": 0.000}
{"conformer": "2", "shape": "C1-O2-C3-C4 -1°; C5-C6-C7-N8 -120°; C6-C7-N8-C9 52°; C7-N8-C9-C10 86°; C6-C7-C12-O13 93°", "energy_above_the_lowest_ev": 0.000}
{"conformer": "3", "shape": "C1-O2-C3-C4 0°; C5-C6-C7-N8 -103°; C6-C7-N8-C9 177°; C7-N8-C9-C10 -152°; C6-C7-C12-O13 95°", "energy_above_the_lowest_ev": 0.006}
{"conformer": "4", "shape": "C1-O2-C3-C4 -179°; C5-C6-C7-N8 -116°; C6-C7-N8-C9 146°; C7-N8-C9-C10 157°; C6-C7-C12-O13 -79°; hydrogen bond O14-H···N8 1.93 Å", "energy_above_the_lowest_ev": 0.022}
{"conformer": "5", "shape": "C1-O2-C3-C4 0°; C5-C6-C7-N8 43°; C6-C7-N8-C9 168°; C7-N8-C9-C10 163°; C6-C7-C12-O13 -103°", "energy_above_the_lowest_ev": 0.081}

## COc1ccc([C@H](NP(C)C)C(=O)O)cc1

{"conformer": "1", "shape": "C1-O2-C3-C4 -179°; C5-C6-C7-N8 -148°; C6-C7-N8-P9 92°; C7-N8-P9-C10 -56°; C6-C7-C12-O13 109°", "energy_above_the_lowest_ev": 0.000}
{"conformer": "2", "shape": "C1-O2-C3-C4 179°; C5-C6-C7-N8 -141°; C6-C7-N8-P9 85°; C7-N8-P9-C10 -62°; C6-C7-C12-O13 113°", "energy_above_the_lowest_ev": 0.000}
{"conformer": "3", "shape": "C1-O2-C3-C4 0°; C5-C6-C7-N8 -105°; C6-C7-N8-P9 157°; C7-N8-P9-C10 35°; C6-C7-C12-O13 96°", "energy_above_the_lowest_ev": 0.027}
{"conformer": "4", "shape": "C1-O2-C3-C4 -180°; C5-C6-C7-N8 75°; C6-C7-N8-P9 167°; C7-N8-P9-C10 -152°; C6-C7-C12-O13 99°", "energy_above_the_lowest_ev": 0.028}
{"conformer": "5", "shape": "C1-O2-C3-C4 -179°; C5-C6-C7-N8 -80°; C6-C7-N8-P9 134°; C7-N8-P9-C10 55°; C6-C7-C12-O13 -71°", "energy_above_the_lowest_ev": 0.039}

## COc1ccc([C@H](N[N+](=O)[O-])C(=O)O)cc1

{"conformer": "1", "shape": "C1-O2-C3-C4 -1°; C5-C6-C7-N8 73°; C6-C7-N8-N9 -175°; C7-N8-N9-O10 -24°; C6-C7-C12-O13 93°", "energy_above_the_lowest_ev": 0.000}
{"conformer": "2", "shape": "C1-O2-C3-C4 0°; C5-C6-C7-N8 62°; C6-C7-N8-N9 56°; C7-N8-N9-O10 29°; C6-C7-C12-O13 95°", "energy_above_the_lowest_ev": 0.029}
{"conformer": "3", "shape": "C1-O2-C3-C4 179°; C5-C6-C7-N8 68°; C6-C7-N8-N9 -172°; C7-N8-N9-O10 159°; C6-C7-C12-O13 -85°", "energy_above_the_lowest_ev": 0.064}
{"conformer": "4", "shape": "C1-O2-C3-C4 0°; C5-C6-C7-N8 -117°; C6-C7-N8-N9 165°; C7-N8-N9-O10 -160°; C6-C7-C12-O13 86°", "energy_above_the_lowest_ev": 0.064}
{"conformer": "5", "shape": "C1-O2-C3-C4 -179°; C5-C6-C7-N8 -121°; C6-C7-N8-N9 167°; C7-N8-N9-O10 -159°; C6-C7-C12-O13 -88°", "energy_above_the_lowest_ev": 0.097}